Distorted molecules: calculated positions (Å) and forces (eV/Å, ±0.009); atoms in the order of the SMILES, hydrogens last

# C#Cc1cccc(/C=C/C#CC)c1

Energy above the relaxed shape: 10.219 eV

23
positions, forces
C -0.080 -1.104 5.432 3.351 6.232 -12.818
C 0.173 -0.594 4.119 -3.229 -6.339 14.783
C 0.742 -0.080 3.065 2.685 4.712 -2.750
C 1.718 0.996 3.070 -3.046 -1.812 -5.331
C 1.950 1.676 1.766 -1.285 -2.876 -0.186
C 1.440 1.323 0.511 -2.396 -0.534 2.389
C 0.278 0.235 0.842 5.091 8.933 -18.564
C -0.347 -0.107 -0.727 -1.760 -5.008 13.133
C -0.027 0.233 -1.852 3.756 5.179 -8.860
C -0.793 -0.149 -2.957 -4.156 -5.683 -9.517
C -1.298 -0.835 -4.099 7.584 7.729 16.145
C -1.937 -1.005 -5.203 -6.186 -3.505 -5.684
C 0.017 -0.316 1.865 -1.154 -5.739 8.445
H -0.386 -1.671 6.176 -1.487 -2.338 3.042
H 2.043 1.505 3.882 1.088 0.804 2.638
H 2.616 2.426 1.782 2.398 2.684 0.343
H 1.651 1.966 -0.540 -0.799 -2.219 3.267
H -0.960 -1.054 -0.579 0.080 1.533 -0.524
H 0.737 1.070 -2.242 -1.437 -1.694 1.592
H -2.044 -0.200 -5.922 0.581 -0.180 -0.298
H -1.462 -1.954 -5.455 0.028 -0.051 -1.975
H -3.029 -1.436 -5.053 1.601 1.028 -0.036
H -0.538 -1.200 1.722 -1.310 -0.852 0.766

# C=CO[C@@H](/C=C\B(O)O)CN

Energy above the relaxed shape: 4.228 eV

23
positions, forces
C -0.164 -3.753 0.559 -2.208 -4.829 2.424
C -0.268 -2.482 0.369 -5.029 -0.946 0.367
O 0.698 -1.805 0.002 5.306 5.964 -1.676
C 0.443 -0.356 -0.157 0.677 0.187 -1.435
C 0.133 0.385 1.123 -3.584 1.618 -1.912
C -0.922 1.393 1.172 4.420 -3.049 2.973
B -1.716 1.929 -0.105 -1.603 -1.569 9.051
O -1.168 2.032 -1.204 -5.319 1.259 -5.168
O -2.982 2.170 0.454 0.414 0.690 -3.061
C 1.700 0.148 -0.776 4.117 4.265 1.422
N 1.569 1.646 -1.237 -8.208 -3.223 8.670
H 0.732 -4.327 0.786 0.105 0.524 -0.649
H -1.109 -4.343 0.860 1.524 1.200 -0.644
H -1.201 -1.933 0.327 -0.529 -0.462 0.291
H -0.222 -0.138 -1.029 -0.532 -0.831 1.093
H 0.739 -0.100 1.856 -0.100 0.428 1.363
H -1.070 1.703 2.307 -0.032 -0.176 -2.673
H -0.305 2.060 -1.354 6.490 -0.219 -0.895
H -3.431 2.574 -0.302 -0.976 0.108 0.385
H 2.683 0.277 -0.039 -2.510 -1.387 -1.609
H 1.962 -0.291 -1.700 0.308 -1.289 -0.575
H 2.182 1.878 -1.807 7.248 2.358 -6.472
H 1.647 2.225 -0.368 0.026 -0.622 -1.270

# O=C(O)/C=C\[C@@H]1C[C@@H]1c1ccco1

Energy above the relaxed shape: 8.152 eV

23
positions, forces
O 2.117 1.205 -2.991 -0.830 0.543 3.128
C 1.586 0.069 -3.083 4.088 8.265 1.734
O 1.730 -0.292 -4.258 -1.400 -5.847 -7.356
C 1.039 -0.690 -2.050 -3.142 -4.932 -3.992
C 0.651 -0.571 -0.812 2.287 0.845 -3.496
C 1.129 0.545 -0.300 -0.060 3.241 10.752
C 1.664 0.395 1.233 -7.654 -5.002 -0.579
C 0.240 0.889 1.150 4.857 7.111 -2.023
C -1.028 0.428 1.535 4.278 -2.877 -0.052
C -1.102 -0.641 2.391 -10.000 5.005 -5.902
C -2.725 -0.862 2.086 3.549 -6.176 6.375
C -3.046 -0.025 1.212 -4.797 5.984 -5.387
O -1.983 0.815 0.667 -2.214 -2.228 3.421
H 2.018 0.339 -4.984 -0.405 -0.517 2.627
H 0.455 -1.481 -2.491 0.495 -1.004 -0.624
H 0.207 -1.335 -0.341 -1.837 -2.141 1.838
H 1.741 1.368 -0.428 0.350 1.325 -2.658
H 1.443 -0.494 1.835 1.206 -0.884 -0.896
H 2.410 0.879 1.604 4.199 3.548 1.675
H 0.270 2.049 1.255 -0.247 -1.685 -0.572
H -0.642 -1.309 2.890 3.891 -3.733 3.444
H -3.298 -1.747 2.677 1.038 2.745 -1.770
H -4.093 0.439 0.920 2.350 -1.586 0.312

# C=C/C=C/N[C@@H](C=C)[S@@](C)=O

Energy above the relaxed shape: 6.377 eV

24
positions, forces
C -2.863 3.052 0.338 -17.838 12.133 -15.157
C -2.058 2.557 0.953 13.105 -9.909 11.874
C -1.304 1.410 0.505 3.731 -4.046 2.544
C -0.478 0.564 1.376 -2.013 5.024 -1.031
N 0.517 -0.378 1.007 -1.895 1.437 6.663
C 0.201 -1.009 -0.120 0.484 -3.370 -4.628
C 0.770 -0.355 -1.304 -3.562 -1.901 -4.611
C 0.344 -0.555 -2.616 -0.214 0.798 0.774
S 1.210 -2.634 -0.032 -1.502 0.094 3.860
C 2.868 -1.909 0.072 -1.764 -13.962 -7.521
O 0.908 -2.986 1.462 0.506 -0.197 -2.350
H -3.568 3.965 0.532 1.555 -1.723 0.824
H -3.199 2.895 -0.808 1.491 -0.487 2.343
H -2.065 2.773 2.019 0.849 0.088 0.124
H -1.321 1.062 -0.510 -0.289 0.479 -0.551
H -0.462 0.918 2.445 0.250 -0.703 -1.092
H 0.493 -0.990 1.929 0.665 0.317 -2.794
H -0.838 -1.306 -0.403 0.400 -0.028 0.962
H 1.504 0.295 -1.191 3.303 2.944 0.916
H -0.503 -1.242 -2.808 0.564 0.404 0.116
H 0.645 0.077 -3.539 -0.033 -1.263 1.992
H 2.950 -1.641 -0.859 1.310 2.108 -4.972
H 2.881 -1.306 0.683 0.686 10.630 11.165
H 3.406 -2.878 0.169 0.209 1.131 0.548